Heats of reaction (calculated, isolated molecules, 298.15 K, ±0.5 to 1 kcal/mol):

reaction,type,ΔH (kcal/mol)
NCCN=CCC(=O)O + ClCl = NCC(Cl)N=CCC(=O)O + Cl,chlorination of a saturated carbon,-31.7
NCCN=CCC(=O)O + C = CCC=NCCN + O=CO,exchange of groups with methane,9.6
NCCN=CCF + C = CCN=CCF + CN,exchange of groups with methane,5.4
NCCN=CCF + ClCl = NC(Cl)CN=CCF + Cl,chlorination of a saturated carbon,-35.9
NCCN=Cc1cccs1 + O[N+](=O)[O-] = NCCN=Cc1cc([N+](=O)[O-])cs1 + O,nitration of the aromatic ring with nitric acid,-28.9
NCCN=Cc1cccs1 + ClCl = NCCN=Cc1cc(Cl)cs1 + Cl,chlorination of the aromatic ring,-27.5
NCN=CCC(=O)O + [H][H] = NCNCCC(=O)O,hydrogenation of the C=N bond,-21.8
NCN=CCC(=O)O + C = CC(=O)O + CC=NCN,exchange of groups with methane,0.8
Nc1ccc(CN=CCC(=O)O)cc1 + O[N+](=O)[O-] = Nc1ccc(CN=CCC(=O)O)c([N+](=O)[O-])c1 + O,nitration of the aromatic ring with nitric acid,-27.7
Nc1ccc(CN=CCC(=O)O)cc1 + C = CCC=NCc1ccc(N)cc1 + O=CO,exchange of groups with methane,9.9
Nc1ccc(CN=Cc2ccc(Cl)cc2)cc1 + C = C=NCc1ccc(N)cc1 + Cc1ccc(Cl)cc1,exchange of groups with methane,10.7
Nc1ccc(CN=Cc2ccc(Cl)cc2)cc1 + O[N+](=O)[O-] = Nc1ccc(CN=Cc2ccc(Cl)c([N+](=O)[O-])c2)cc1 + O,nitration of the aromatic ring with nitric acid,-23.3
O=C(O)C=NCC1CO1 + O = O=C(O)C=NCC(O)CO,opening of the epoxide with water,-23.0
O=C(O)C=NCC1CO1 + CO = COC(=O)C=NCC1CO1 + O,esterification with methanol,-2.6
O=C(O)CC=NCBr + [H][H] = O=C(O)CCNCBr,hydrogenation of the C=N bond,-29.2
O=C(O)CC=NCBr + Cl = O=C(O)CC=NCCl + Br,exchange of bromine for chlorine,2.1